Bond dissociation enthalpies, calculated (gas phase, 298.15 K, machine-learned potential, ±0.019 eV)

C=C=CCC1CCC1

bond: radicals formed; bond dissociation enthalpy (eV)
- C-H: C=C=CCC1[CH]CC1 + hydrogen atom, [H]; 4.346
- C-H: C=C=CCC1C[CH]C1 + hydrogen atom, [H]; 4.331
- C-H: C=C=CC[C]1CCC1 + hydrogen atom, [H]; 4.283
- C-H: [CH]=C=CCC1CCC1 + hydrogen atom, [H]; 3.900
- C-H: C=C=[C]CC1CCC1 + hydrogen atom, [H]; 3.808
- C-H: C=C=C[CH]C1CCC1 + hydrogen atom, [H]; 3.778
- C-C: [CH]=C=C + [CH2]C1CCC1; 3.417
- C-C: [CH2]C=C=C + [CH]1CCC1; 3.373

C=C=CCCC

- C-H: [CH2]CCC=C=C + hydrogen atom, [H]; 4.394
- C-H: C=C=CC[CH]C + hydrogen atom, [H]; 4.296
- C-H: [CH]=C=CCCC + hydrogen atom, [H]; 3.906
- C-C: [CH2]CC=C=C + methyl radical, [CH3]; 3.899
- C-H: C=C=[C]CCC + hydrogen atom, [H]; 3.806
- C-H: C=C=C[CH]CC + hydrogen atom, [H]; 3.762
- C-C: [CH]=C=C + [CH2]CC; 3.445
- C-C: [CH2]C=C=C + ethyl radical, [CH2]C; 3.299

C=C=CCCC#N

- C-C: [CH2]CC=C=C + [C]#N; 5.272
- C-H: C=C=CC[CH]C#N + hydrogen atom, [H]; 4.060
- C-H: [CH]=C=CCCC#N + hydrogen atom, [H]; 3.916
- C-H: C=C=[C]CCC#N + hydrogen atom, [H]; 3.872
- C-H: C=C=C[CH]CC#N + hydrogen atom, [H]; 3.815
- C-C: [CH]=C=C + [CH2]CC#N; 3.509
- C-C: [CH2]C=C=C + [CH2]C#N; 3.067

C=C=CCCC(=O)O

- O-H: C=C=CCCC([O])=O + hydrogen atom, [H]; 4.761
- C-O: C=C=CCC[C]=O + hydroxyl radical, [OH]; 4.749
- C-H: C=C=CC[CH]C(=O)O + hydrogen atom, [H]; 4.111
- C-C: [CH2]CC=C=C + O=[C]O; 4.063
- C-H: [CH]=C=CCCC(=O)O + hydrogen atom, [H]; 3.911
- C-H: C=C=[C]CCC(=O)O + hydrogen atom, [H]; 3.838
- C-H: C=C=C[CH]CC(=O)O + hydrogen atom, [H]; 3.773
- C-C: [CH]=C=C + [CH2]CC(=O)O; 3.462
- C-C: [CH2]C=C=C + [CH2]C(=O)O; 3.194

C=C=CCCC(C)=O

- C-H: [CH2]C(=O)CCC=C=C + hydrogen atom, [H]; 4.179
- C-H: C=C=CC[CH]C(C)=O + hydrogen atom, [H]; 4.017
- C-H: [CH]=C=CCCC(C)=O + hydrogen atom, [H]; 3.889
- C-H: C=C=[C]CCC(C)=O + hydrogen atom, [H]; 3.826
- C-H: C=C=C[CH]CC(C)=O + hydrogen atom, [H]; 3.768
- C-C: C=C=CCC[C]=O + methyl radical, [CH3]; 3.672
- C-C: [CH2]CC=C=C + acetyl radical, C[C]=O; 3.662
- C-C: [CH]=C=C + [CH2]CC(C)=O; 3.462
- C-C: [CH2]C=C=C + [CH2]C(C)=O; 3.111

C=C=CCCC=C

- C-H: [CH]=CCCC=C=C + hydrogen atom, [H]; 4.810
- C-H: C=[C]CCC=C=C + hydrogen atom, [H]; 4.677
- C-C: [CH2]CC=C=C + vinyl radical, [CH]=C; 4.368
- C-H: [CH]=C=CCCC=C + hydrogen atom, [H]; 3.915
- C-H: C=C=[C]CCC=C + hydrogen atom, [H]; 3.823
- C-H: C=C=C[CH]CC=C + hydrogen atom, [H]; 3.755
- C-H: C=C=CC[CH]C=C + hydrogen atom, [H]; 3.725
- C-C: [CH]=C=C + [CH2]CC=C; 3.459
- C-C: [CH2]C=C=C + allyl radical, [CH2]C=C; 2.694

C=C=CCCCl

- C-H: C=C=CC[CH]Cl + hydrogen atom, [H]; 4.243
- C-H: [CH]=C=CCCCl + hydrogen atom, [H]; 3.912
- C-H: C=C=[C]CCCl + hydrogen atom, [H]; 3.834
- C-H: C=C=C[CH]CCl + hydrogen atom, [H]; 3.759
- C-Cl: [CH2]CC=C=C + chlorine atom, [Cl]; 3.691
- C-C: [CH]=C=C + [CH2]CCl; 3.432
- C-C: [CH2]C=C=C + [CH2]Cl; 3.286

C=C=CCCF

- C-F: [CH2]CC=C=C + fluorine atom, [F]; 4.910
- C-H: C=C=CC[CH]F + hydrogen atom, [H]; 4.326
- C-H: [CH]=C=CCCF + hydrogen atom, [H]; 3.907
- C-H: C=C=[C]CCF + hydrogen atom, [H]; 3.829
- C-H: C=C=C[CH]CF + hydrogen atom, [H]; 3.814
- C-C: [CH]=C=C + [CH2]CF; 3.478
- C-C: [CH2]C=C=C + [CH2]F; 3.429